Computed tautomers (isolated molecules, 298.15 K, ±0.4 kcal/mol)

| tautomer A | tautomer B | ΔH (A to B) (kcal/mol) | ΔG (A to B) (kcal/mol) |
| --- | --- | --- | --- |
| C=CCC=C(C)O | C=CCCC(=C)O | 2.2 | 1.9 |
| C=CCCC(C)=O | C=CCCC(=C)O | 12.0 | 12.4 |
| CC(O)=CC(O)=CCF | CC(=O)C=C(O)CCF | -16.4 | -16.6 |
| C=C(O)CC(O)=CCF | CC(=O)C=C(O)CCF | -23.9 | -24.3 |
| C=C(O)CC(=O)CCF | CC(=O)C=C(O)CCF | -14.0 | -14.1 |
| C=C(O)C=C(O)CCF | CC(=O)C=C(O)CCF | -18.3 | -18.6 |
| CC(=O)CC(O)=CCN | CC(=O)C=C(O)CCN | -9.3 | -9.5 |
| CC(=O)CC(=O)CCN | CC(=O)C=C(O)CCN | -2.3 | -2.3 |
| C=C(O)CC(=O)CCN | CC(=O)C=C(O)CCN | -12.4 | -12.9 |
| C=C(O)CC(O)=CCN | CC(=O)C=C(O)CCN | -18.9 | -20.1 |